## Bond dissociation enthalpies of N#CCOC(=O)NCC(F)(F)F (calculated, isolated molecules, 298.15 K, from a machine-learned potential, ±0.5 kcal/mol)

| bond | radicals formed | bond dissociation enthalpy (kcal/mol) |
| --- | --- | --- |
| C-F | N#CCOC(=O)NC[C](F)F + fluorine atom, [F] | 127.8 |
| C-C | [C]#N + [CH2]OC(=O)NCC(F)(F)F | 114.4 |
| N-H | N#CCOC(=O)[N]CC(F)(F)F + hydrogen atom, [H] | 110.7 |
| C-N | N#CCO[C]=O + [NH]CC(F)(F)F | 104.3 |
| C-O | N#CC[O] + O=[C]NCC(F)(F)F | 100.7 |
| C-N | N#CCOC([NH])=O + [CH2]C(F)(F)F | 98.2 |
| C-H | N#CCOC(=O)N[CH]C(F)(F)F + hydrogen atom, [H] | 96.0 |
| C-C | [CH2]NC(=O)OCC#N + F[C](F)F | 93.0 |
| C-H | N#C[CH]OC(=O)NCC(F)(F)F + hydrogen atom, [H] | 90.5 |
| C-O | [CH2]C#N + [O]C(=O)NCC(F)(F)F | 77.8 |